# Conformers, calculated (gas phase, atoms numbered as in the SMILES, hydrogens last, machine-learned potential, ±0.4 kJ/mol)

## CCO[C@H]1C[C@@H]2CC[C@H](C)[C@@]2(CCO)C1

conformer,shape,relative energy (kJ/mol)
1,C1-C2-O3-C4 -178°; C2-O3-C4-C5 77°; C9-C11-C12-C13 94°; C11-C12-C13-O14 -169°; C12-C13-O14-H37 -176°,0.00
2,C1-C2-O3-C4 -178°; C2-O3-C4-C5 172°; C9-C11-C12-C13 91°; C11-C12-C13-O14 88°; C12-C13-O14-H37 -179°,1.05
3,C1-C2-O3-C4 -180°; C2-O3-C4-C5 77°; C9-C11-C12-C13 107°; C11-C12-C13-O14 -64°; C12-C13-O14-H37 58°,5.39
4,C1-C2-O3-C4 81°; C2-O3-C4-C5 79°; C9-C11-C12-C13 91°; C11-C12-C13-O14 87°; C12-C13-O14-H37 -178°,5.56
5,C1-C2-O3-C4 -66°; C2-O3-C4-C5 180°; C9-C11-C12-C13 91°; C11-C12-C13-O14 87°; C12-C13-O14-H37 179°,5.95

## CCO[C@H]1C[C@H]2CC[C@]2(NC)CN1

conformer,shape,relative energy (kJ/mol)
1,C1-C2-O3-C4 179°; C2-O3-C4-C5 165°; C8-C9-N10-C11 -69°; O3 on C4 equatorial; C7 on C6 equatorial; C8 on C9 equatorial; N10 on C9 axial,0.00
2,C1-C2-O3-C4 -165°; C2-O3-C4-C5 -54°; C8-C9-N10-C11 -72°; O3 on C4 equatorial; C7 on C6 equatorial; C8 on C9 equatorial; N10 on C9 axial,1.05
3,C1-C2-O3-C4 -169°; C2-O3-C4-C5 165°; C8-C9-N10-C11 -71°; O3 on C4 equatorial; C7 on C6 equatorial; C8 on C9 equatorial; N10 on C9 axial,3.22
4,C1-C2-O3-C4 -87°; C2-O3-C4-C5 162°; C8-C9-N10-C11 -69°; O3 on C4 equatorial; C7 on C6 equatorial; C8 on C9 equatorial; N10 on C9 axial,3.81

## CCO[C@H]1C[C@H]2CC[C@@]2(NC)CN1

conformer,shape,relative energy (kJ/mol)
1,C1-C2-O3-C4 104°; C2-O3-C4-C5 169°; C8-C9-N10-C11 -51°; O3 on C4 axial; C7 on C6 axial; C8 on C9 axial; N10 on C9 axial,0.00
2,C1-C2-O3-C4 86°; C2-O3-C4-C5 84°; C8-C9-N10-C11 63°,0.60
3,C1-C2-O3-C4 104°; C2-O3-C4-C5 169°; C8-C9-N10-C11 -173°; O3 on C4 axial; C7 on C6 axial; C8 on C9 axial; N10 on C9 axial,5.70
4,C1-C2-O3-C4 -83°; C2-O3-C4-C5 169°; C8-C9-N10-C11 65°; O3 on C4 axial; C7 on C6 axial; C8 on C9 axial; N10 on C9 axial,6.95
5,C1-C2-O3-C4 179°; C2-O3-C4-C5 82°; C8-C9-N10-C11 70°,12.91

## CCO[C@H]1C[C@@H]2CC[C@]2(NC)CN1

conformer,shape,relative energy (kJ/mol)
1,C1-C2-O3-C4 179°; C2-O3-C4-C5 167°; C8-C9-N10-C11 -57°; O3 on C4 equatorial; C7 on C6 axial; C8 on C9 axial; N10 on C9 axial,0.00
2,C1-C2-O3-C4 -86°; C2-O3-C4-C5 165°; C8-C9-N10-C11 -56°; O3 on C4 equatorial; C7 on C6 axial; C8 on C9 axial; N10 on C9 axial,3.82
3,C1-C2-O3-C4 179°; C2-O3-C4-C5 167°; C8-C9-N10-C11 71°; O3 on C4 equatorial; C7 on C6 axial; C8 on C9 axial; N10 on C9 axial,7.74
4,C1-C2-O3-C4 170°; C2-O3-C4-C5 68°; C8-C9-N10-C11 -79°,10.17
5,C1-C2-O3-C4 178°; C2-O3-C4-C5 167°; C8-C9-N10-C11 176°,11.21

## CCO[C@H]1C[C@@H]2CC[C@@]2(NC)CN1

conformer,shape,relative energy (kJ/mol)
1,C1-C2-O3-C4 -171°; C2-O3-C4-C5 174°; C8-C9-N10-C11 72°; O3 on C4 axial; C7 on C6 equatorial; C8 on C9 equatorial; N10 on C9 axial,0.00
2,C1-C2-O3-C4 174°; C2-O3-C4-C5 77°; C8-C9-N10-C11 71°; O3 on C4 axial; C7 on C6 equatorial; C8 on C9 equatorial; N10 on C9 axial,3.63
3,C1-C2-O3-C4 -72°; C2-O3-C4-C5 176°; C8-C9-N10-C11 74°; O3 on C4 axial; C7 on C6 equatorial; C8 on C9 equatorial; N10 on C9 axial,6.10
4,C1-C2-O3-C4 69°; C2-O3-C4-C5 133°; C8-C9-N10-C11 71°; O3 on C4 axial; C7 on C6 equatorial; C8 on C9 equatorial; N10 on C9 axial,9.92
5,C1-C2-O3-C4 -74°; C2-O3-C4-C5 112°; C8-C9-N10-C11 73°; O3 on C4 axial; C7 on C6 equatorial; C8 on C9 equatorial; N10 on C9 axial,10.59

## CCO[C@H]1C[C@H]2CCC[C@@H](F)[C@@H]2Cc2ncoc2[C@@H]1[N+](=O)[O-]

conformer,shape,relative energy (kJ/mol)
1,C1-C2-O3-C4 -165°; C2-O3-C4-C5 165°; C18-C19-N20-O21 -22°; C5 on C6 equatorial; F11 on C10 equatorial; C13 on C12 equatorial,0.00
2,C1-C2-O3-C4 125°; C2-O3-C4-C5 159°; C18-C19-N20-O21 158°; C5 on C6 equatorial; F11 on C10 equatorial; C13 on C12 equatorial,5.48
3,C1-C2-O3-C4 179°; C2-O3-C4-C5 81°; C18-C19-N20-O21 108°,7.86